**Tautomeric equilibria, calculated (gas phase, 298.15 K, machine-learned potential, ±0.5 kcal/mol)**

tautomer A: tautomer B; ΔH (A to B) (kcal/mol); ΔG (A to B) (kcal/mol); B at equilibrium (%)
CC(O)[N+](=O)[O-]: CC(O)=[N+]([O-])O; 8.4; 8.1; <1
C=C(C)CNC(=O)CCC(C)=O: C=C(C)CN=C(O)CCC(=C)O; 25.8; 26.9; <1
C=C(C)CNC(=O)CCC(C)=O: C=C(C)CN=C(O)CCC(C)=O; 13.8; 14.3; <1
C=C(C)CNC(=O)CCC(C)=O: C=C(C)CN=C(O)CC=C(C)O; 23.3; 24.4; <1
C=C(C)CNC(=O)CCC(C)=O: C=C(C)CNC(=O)CC=C(C)O; 7.7; 8.8; <1